Computed deprotonation enthalpies (gas phase, 298.15 K, ±1.8 kJ/mol)

**N#CC(O)Cl**

ion formed: atom; deprotonation enthalpy (kJ/mol)
N#C[C-](O)Cl: C; 1509.5

**CS(=O)(=O)C1CCO1**

[CH2-]S(=O)(=O)C1CCO1: C; 1524.2
CS(=O)(=O)[C-]1CCO1: C; 1566.0